## Calculated geometry and vibrations of N#CC(=O)CCC(=O)c1ccccc1, C11H9NO2 (gas phase, Å, at the energy minimum)

23
N#CC(=O)CCC(=O)c1ccccc1
N 0.5057 -2.7260 -5.0347
C 0.3830 -1.8995 -4.2341
C 0.2804 -0.8388 -3.2079
O -0.6765 -0.1087 -3.1902
C 1.4593 -0.7409 -2.2792
C 1.1434 0.1065 -1.0647
C 0.1242 -0.5847 -0.1770
O -0.2876 -1.6899 -0.4688
C -0.3449 0.1139 1.0516
C -1.2775 -0.5326 1.8660
C -1.7422 0.0831 3.0178
C -1.2802 1.3506 3.3655
C -0.3520 1.9993 2.5598
C 0.1157 1.3828 1.4048
H 1.7579 -1.7500 -1.9979
H 2.2824 -0.3120 -2.8569
H 0.7496 1.0779 -1.3652
H 2.0489 0.2918 -0.4849
H -1.6238 -1.5135 1.5748
H -2.4637 -0.4201 3.6453
H -1.6442 1.8310 4.2626
H 0.0061 2.9825 2.8283
H 0.8358 1.8975 0.7851

Harmonic vibrations (cm^-1): 20, 33, 41, 96, 133, 152, 176, 240, 260, 325, 333, 407, 419, 459, 508, 551, 575, 597, 624, 665, 701, 749, 758, 789, 864, 941, 954, 977, 1000, 1008, 1017, 1018, 1049, 1059, 1104, 1112, 1176, 1198, 1203, 1238, 1275, 1333, 1352, 1387, 1410, 1447, 1458, 1484, 1531, 1630, 1649, 1741, 1773, 2267, 3047, 3059, 3102, 3112, 3186, 3194, 3202, 3210, 3215
Zero-point energy: 458 kJ/mol
Entropy at 298.15 K (vibrations below 60 cm^-1 counted as 60): 469.4 J/(mol K)
Rotational constants (GHz): 2.231, 0.304, 0.289